Proton affinities of CNC(=O)CCO, calculated (gas phase, 298.15 K, ±1.8 kJ/mol)

ion formed: atom | proton affinity (kJ/mol)
CNC(=[OH+])CCO: O | 923